Enthalpies of isomers (computed, isolated molecules, 298.15 K)

**C10H19NO3 (±0.01 eV)**

isomer                             enthalpy above the lowest of these (eV)
COC[C@@]1(C)CC[C@@](/C=N/O)(CO)C1  0.000
COC[C@@]1(C)CC[C@](/C=N/O)(CO)C1   0.025
COC[C@@]1(C)CC[C@@](/C=N\O)(CO)C1  0.151
COC[C@@]1(C)CC[C@](/C=N\O)(CO)C1   0.156

**C4H7F4N (±0.018 eV)**

isomer                enthalpy above the lowest of these (eV)
N[C@@H](CF)CC(F)(F)F  0.000
N[C@@H](CCF)C(F)(F)F  0.014
N[C@@H](CC(F)F)C(F)F  0.152

**C17H27ClN2O2S (±0.014 eV)**

isomer                                                             enthalpy above the lowest of these (eV)
O=C(N[C@@H]1C[C@@H]2SCC[C@@H]3CNCC[C@@]32O1)[C@H]1CC[C@@H](Cl)CC1  0.000
O=C(N[C@@H]1C[C@@H]2SCC[C@H]3CNCC[C@]32O1)[C@H]1CC[C@H](Cl)CC1     0.050
O=C(N[C@@H]1C[C@@H]2SCC[C@H]3CNCC[C@@]32O1)[C@H]1CC[C@@H](Cl)CC1   0.717
O=C(N[C@@H]1C[C@@H]2SCC[C@H]3CNCC[C@@]32O1)[C@H]1CC[C@H](Cl)CC1    0.779

**C13H14ClNO2S (±0.012 eV)**

isomer                                      enthalpy above the lowest of these (eV)
C#C[C@@H](NO)[C@](S)(CCl)c1ccc(C(C)=O)cc1   0.000
C#C[C@@H](NO)[C@@](S)(CCl)c1ccc(C(C)=O)cc1  0.039

**C5H7FO3S (±0.009 eV)**

isomer                   enthalpy above the lowest of these (eV)
C[S@@](=O)COC(=O)/C=C/F  0.000
C[S@@](=O)COC(=O)/C=C\F  0.114

**C5H6ClNO (±0.008 eV)**

isomer                     enthalpy above the lowest of these (eV)
C=C[C@@H]1C(=O)N[C@H]1Cl   0.000
C=C[C@@H]1C(=O)N[C@@H]1Cl  0.025

**C9H18 (±0.018 eV)**

isomer                               enthalpy above the lowest of these (eV)
isopropylcyclohexane, CC(C)C1CCCCC1  0.000
CCCC1CCCCC1                          0.009
CC(C)[C@@H]1CCC[C@H]1C               0.125
C=C(C)CCC(C)(C)C                     0.617
CCC/C=C/CC(C)C                       0.719
C=CC[C@@H](C)C(C)(C)C                0.782
C[C@@H]1CC[C@H]1C(C)(C)C             0.800
CCCC(C)(C)C1CC1                      1.067

**C9H8N2O3 (±0.03 eV)**

isomer                                 enthalpy above the lowest of these (eV)
O=C1NC(=O)[C@@H](Oc2ccccc2)N1          0.000
O=C1NC(=O)[C@@H](c2ccncc2)[C@@H]1O     0.172
N#Cc1ccc(N[C@@H](O)C(=O)O)cc1          0.530
O=C(Nc1ccco1)Nc1ccco1                  1.590
O=C1C[C@@H](c2ccc([N+](=O)[O-])cc2)N1  3.655
O=[N+]([O-])c1ccc(C2=NCCO2)cc1         3.707
N#Cc1ccc(COC[N+](=O)[O-])cc1           4.141
N#CCOCc1ccc([N+](=O)[O-])cc1           4.341